Computed electron affinities of radicals (gas phase, 298.15 K, ±2 kJ/mol):

radical: anion | electron affinity (kJ/mol)
[O]CC1COC(O[N+](=O)[O-])C1: O=[N+]([O-])OC1CC(C[O-])CO1 | 247.1